Isomers of C19H26O4S (calculated, gas phase, 298.15 K, from a machine-learned potential, ±4 kJ/mol):

| isomer | relative enthalpy (kJ/mol) |
| --- | --- |
| CS(=O)(=O)c1cccc(O[C@H]2CCC[C@H](/C=C\[C@@H]3CCOC3)C2)c1 | 4 |
| COC(=O)C(=O)[C@H]1CCCC[C@H]1C#C[C@H]1[C@H]2C[C@@H](O)S[C@H]2C[C@@H]1C | 0 |